**Electron affinities of radicals (calculated, gas phase, 298.15 K, ±0.5 kcal/mol)**

radical	anion	electron affinity (kcal/mol)
Cc1ccc(C[NH])s1	Cc1ccc(C[NH-])s1	25.6
COc1ccc([O])s1	COc1ccc([O-])s1	39.6
CSc1ccc([NH])s1	CSc1ccc([NH-])s1	40.1
COc1ccc([S])s1	COc1ccc([S-])s1	47.4
Cc1ccc(C([O])=O)s1	Cc1ccc(C(=O)[O-])s1	85.0